## Computed acidities (gas phase, 298.15 K, from a machine-learned potential, ±0.4 kcal/mol)

### [N-]=[N+]=CC=CCC(N)=O

ion formed: atom, deprotonation enthalpy (kcal/mol)
[N-]=[N+]=CC=CCC([NH-])=O: N, 353.7
[N-]=[N+]=CC=C[CH-]C(N)=O: C, 353.9

### [N-]=[N+]=CC=CCO

[N-]=[N+]=CC=CC[O-]: O, 364.6

### [SiH3]C=CCS

[SiH3]C=CC[S-]: S, 348.1